Calculated conformers of C(=C/c1ccncc1)/C=N/Oc1ccccc1 (gas phase, atoms numbered as in the SMILES, hydrogens last, ±0.4 kJ/mol):

| conformer | shape | relative energy (kJ/mol) |
| --- | --- | --- |
| 1 | C1-C2-C3-C4 42°; C2-C1-C9-N10 -176°; C9-N10-O11-C12 -179°; N10-O11-C12-C13 -178° | 0.00 |
| 2 | C1-C2-C3-C4 141°; C2-C1-C9-N10 176°; C9-N10-O11-C12 177°; N10-O11-C12-C13 -13° | 0.30 |
| 3 | C1-C2-C3-C4 43°; C2-C1-C9-N10 -176°; C9-N10-O11-C12 -178°; N10-O11-C12-C13 12° | 0.32 |